**Conformers, computed (isolated molecules, atoms numbered as in the SMILES, hydrogens last, machine-learned potential, ±0.1 kcal/mol)**

CC(C)[C@H]1CCCc2conc21

| conformer | shape | relative energy (kcal/mol) |
| --- | --- | --- |
| 1 | C1-C2-C4-C5 64° | 0.00 |
| 2 | C1-C2-C4-C5 -74° | 0.38 |
| 3 | C1-C2-C4-C5 42° | 1.17 |
| 4 | C1-C2-C4-C5 68° | 1.56 |
| 5 | C1-C2-C4-C5 165° | 2.14 |

CC(C)[C@H]1CCN(CO)[C@H](/C=N/OC(C)(C)C)C1

| conformer | shape | relative energy (kcal/mol) |
| --- | --- | --- |
| 1 | C1-C2-C4-C5 68°; C6-N7-C8-O9 -58°; N7-C8-O9-H33 -75°; N7-C10-C11-N12 106°; C11-N12-O13-C14 177°; C2 on C4 equatorial; C8 on N7 equatorial; C11 on C10 axial | 0.00 |
| 2 | C1-C2-C4-C5 59°; C6-N7-C8-O9 76°; N7-C8-O9-H33 47°; N7-C10-C11-N12 0°; C11-N12-O13-C14 176°; C2 on C4 equatorial; C8 on N7 equatorial; C11 on C10 axial | 1.21 |
| 3 | C1-C2-C4-C5 -67°; C6-N7-C8-O9 77°; N7-C8-O9-H33 47°; N7-C10-C11-N12 8°; C11-N12-O13-C14 -180°; C2 on C4 equatorial; C8 on N7 equatorial; C11 on C10 axial | 1.31 |
| 4 | C1-C2-C4-C5 179°; C6-N7-C8-O9 159°; N7-C8-O9-H33 -51°; N7-C10-C11-N12 106°; C11-N12-O13-C14 175°; C2 on C4 equatorial; C8 on N7 equatorial; C11 on C10 axial | 1.78 |
| 5 | C1-C2-C4-C5 -65°; C6-N7-C8-O9 -176°; N7-C8-O9-H33 81°; N7-C10-C11-N12 84°; C11-N12-O13-C14 174°; C2 on C4 equatorial; C8 on N7 equatorial; C11 on C10 axial; hydrogen bond O9-H···N12 2.14 Å | 1.98 |

CC(C)[C@H]1CCN(CO)[C@H](/C=N\OC(C)(C)C)C1

| conformer | shape | relative energy (kcal/mol) |
| --- | --- | --- |
| 1 | C1-C2-C4-C5 70°; C6-N7-C8-O9 173°; N7-C8-O9-H33 81°; N7-C10-C11-N12 96°; C11-N12-O13-C14 -177°; C2 on C4 equatorial; C8 on N7 equatorial; C11 on C10 axial; hydrogen bond O9-H···O13 1.94 Å | 0.00 |
| 2 | C1-C2-C4-C5 66°; C6-N7-C8-O9 -63°; N7-C8-O9-H33 -178°; N7-C10-C11-N12 160°; C11-N12-O13-C14 -177°; C2 on C4 equatorial; C8 on N7 equatorial; C11 on C10 axial | 1.18 |
| 3 | C1-C2-C4-C5 -57°; C6-N7-C8-O9 69°; N7-C8-O9-H33 178°; N7-C10-C11-N12 160°; C11-N12-O13-C14 -178°; C2 on C4 equatorial; C8 on N7 axial; C11 on C10 axial | 2.29 |
| 4 | C1-C2-C4-C5 179°; C6-N7-C8-O9 72°; N7-C8-O9-H33 -156°; N7-C10-C11-N12 158°; C11-N12-O13-C14 -177°; C2 on C4 equatorial; C8 on N7 equatorial; C11 on C10 axial | 3.13 |
| 5 | C1-C2-C4-C5 167°; C6-N7-C8-O9 -59°; N7-C8-O9-H33 -26°; N7-C10-C11-N12 -25°; C11-N12-O13-C14 -180°; C2 on C4 equatorial; C8 on N7 equatorial; C11 on C10 axial; hydrogen bond O9-H···O13 1.86 Å | 3.43 |

CC(C)[C@H]1CCN[C@]1(CN)S(=O)(=O)c1nsnc1/C(Cl)=N/O

| conformer | shape | relative energy (kcal/mol) |
| --- | --- | --- |
| 1 | C1-C2-C4-C5 48°; N7-C8-C9-N10 -43°; C8-C9-N10-H38 82°; N7-C8-S11-O12 175°; C8-S11-C14-N15 -76° | 0.00 |
| 2 | C1-C2-C4-C5 49°; N7-C8-C9-N10 -46°; C8-C9-N10-H38 74°; N7-C8-S11-O12 174°; C8-S11-C14-N15 -68°; hydrogen bond N7-H···N15 2.27 Å | 0.18 |
| 3 | C1-C2-C4-C5 51°; N7-C8-C9-N10 -38°; C8-C9-N10-H38 -63°; N7-C8-S11-O12 -162°; C8-S11-C14-N15 -86°; hydrogen bond N7-H···N21 2.16 Å; hydrogen bond N10-H···O13 2.29 Å | 1.71 |
| 4 | C1-C2-C4-C5 -48°; N7-C8-C9-N10 173°; C8-C9-N10-H38 63°; N7-C8-S11-O12 -178°; C8-S11-C14-N15 -61°; hydrogen bond N10-H···O12 2.22 Å | 2.61 |
| 5 | C1-C2-C4-C5 -52°; N7-C8-C9-N10 -47°; C8-C9-N10-H38 -57°; N7-C8-S11-O12 70°; C8-S11-C14-N15 -69°; hydrogen bond N10-H···O12 2.20 Å | 2.91 |